Conformers, computed (gas phase, atoms numbered as in the SMILES, hydrogens last, ±0.004 eV)

CC#C[C@H]1N[C@H]1C(N)=O:

conformer	shape	relative energy (eV)
1	N5-C6-C7-N8 -1°; C6-C7-N8-H16 172°	0.000
2	N5-C6-C7-N8 37°; C6-C7-N8-H16 173°	0.118
3	N5-C6-C7-N8 -19°; C6-C7-N8-H16 -21°	0.200

CN(C(=O)O)[C@]12CC[C@]1(O)SC[C@]2(F)S(N)(=O)=O:

conformer	shape	relative energy (eV)
1	C1-N2-C3-O4 178°; N2-C3-O5-H22 178°; C1-N2-C6-C7 118°; C8-C9-O10-H27 170°; C12-C13-S15-N16 175°; hydrogen bond N16-H···O4 1.91 Å	0.000
2	C1-N2-C3-O4 179°; N2-C3-O5-H22 178°; C1-N2-C6-C7 116°; C8-C9-O10-H27 168°; C12-C13-S15-N16 176°; hydrogen bond N16-H···O4 1.97 Å	0.081
3	C1-N2-C3-O4 0°; N2-C3-O5-H22 -172°; C1-N2-C6-C7 112°; C8-C9-O10-H27 170°; C12-C13-S15-N16 54°	0.333
4	C1-N2-C3-O4 -173°; N2-C3-O5-H22 22°; C1-N2-C6-C7 113°; C8-C9-O10-H27 167°; C12-C13-S15-N16 177°; hydrogen bond N16-H···O4 1.96 Å	0.369

CN(C(=O)O)[C@]12CC[C@]1(O)SC[C@@]2(F)S(N)(=O)=O:

conformer	shape	relative energy (eV)
1	C1-N2-C3-O4 171°; N2-C3-O5-H22 -179°; C1-N2-C6-C7 121°; C8-C9-O10-H27 -112°; C12-C13-S15-N16 -154°; hydrogen bond N16-H···O4 2.03 Å	0.000
2	C1-N2-C3-O4 0°; N2-C3-O5-H22 -178°; C1-N2-C6-C7 114°; C8-C9-O10-H27 173°; C12-C13-S15-N16 -74°; hydrogen bond O10-H···O17 1.90 Å	0.137
3	C1-N2-C3-O4 -178°; N2-C3-O5-H22 -179°; C1-N2-C6-C7 114°; C8-C9-O10-H27 173°; C12-C13-S15-N16 -77°; hydrogen bond O10-H···O18 1.90 Å	0.151
4	C1-N2-C3-O4 -9°; N2-C3-O5-H22 177°; C1-N2-C6-C7 121°; C8-C9-O10-H27 -112°; C12-C13-S15-N16 -148°	0.168

CN(C(=O)O)[C@]12CC[C@@]1(O)SC[C@@]2(F)S(N)(=O)=O:

conformer	shape	relative energy (eV)
1	C1-N2-C3-O4 165°; N2-C3-O5-H22 178°; C1-N2-C6-C7 150°; C8-C9-O10-H27 164°; C12-C13-S15-N16 74°; hydrogen bond N16-H···O4 1.94 Å	0.000
2	C1-N2-C3-O4 178°; N2-C3-O5-H22 178°; C1-N2-C6-C7 -42°; C8-C9-O10-H27 -165°; C12-C13-S15-N16 -69°; hydrogen bond O10-H···O4 1.82 Å	0.005
3	C1-N2-C3-O4 178°; N2-C3-O5-H22 177°; C1-N2-C6-C7 -43°; C8-C9-O10-H27 -165°; C12-C13-S15-N16 -63°; hydrogen bond O10-H···O4 1.81 Å	0.011
4	C1-N2-C3-O4 2°; N2-C3-O5-H22 177°; C1-N2-C6-C7 -42°; C8-C9-O10-H27 -166°; C12-C13-S15-N16 -64°	0.134

NCC(=O)Nc1noc(F)n1:

conformer	shape	relative energy (eV)
1	H12-N1-C2-C3 -90°; N1-C2-C3-O4 165°; C2-C3-N5-C6 -178°; C3-N5-C6-N7 -1°; hydrogen bond N5-H···N1 2.13 Å	0.000
2	H12-N1-C2-C3 -57°; N1-C2-C3-O4 0°; C2-C3-N5-C6 0°; C3-N5-C6-N7 1°	0.022
3	H12-N1-C2-C3 -149°; N1-C2-C3-O4 -166°; C2-C3-N5-C6 179°; C3-N5-C6-N7 -179°; hydrogen bond N5-H···N1 2.10 Å	0.059
4	H12-N1-C2-C3 59°; N1-C2-C3-O4 0°; C2-C3-N5-C6 1°; C3-N5-C6-N7 -180°	0.064
5	H12-N1-C2-C3 -153°; N1-C2-C3-O4 12°; C2-C3-N5-C6 -3°; C3-N5-C6-N7 -2°	0.066

C/N=C(/C[SiH3])[N+](=O)[O-]:

conformer	shape	relative energy (eV)
1	N2-C3-C4-Si5 1°; N2-C3-N6-O7 107°	0.000
2	N2-C3-C4-Si5 106°; N2-C3-N6-O7 69°	0.021
3	N2-C3-C4-Si5 -108°; N2-C3-N6-O7 68°	0.027